A relaxed molecule: calculated positions (Å); atoms in no particular order

19
C6H10N2O
C -0.107 -0.334 -0.674
H -1.538 -2.010 -0.565
C 0.829 0.239 1.601
H 0.391 -1.674 0.947
H -2.597 -1.241 -2.699
H 1.161 -0.160 2.552
C 0.184 -1.354 -1.760
C 0.385 -0.623 0.674
H -0.143 0.699 -0.975
C 0.910 1.709 1.432
H 0.366 -0.956 -2.747
O 0.487 2.327 0.470
C -1.199 -1.220 -1.228
H 1.677 3.334 2.381
N 1.492 2.353 2.489
H 1.993 1.845 3.192
H 0.757 -2.227 -1.485
N -2.160 -0.574 -2.077
H -2.888 -0.135 -1.530

Bonds of each atom but hydrogen, with their lengths:
C1: C7 1.518, C8 1.464, H9 1.077, C13 1.511
C3: H6 1.083, C8 1.341, C10 1.482
C7: C1 1.518, H11 1.080, C13 1.488, H17 1.080
C8: C1 1.464, C3 1.341, H4 1.086
C10: C3 1.482, O12 1.219, N15 1.368
O12: C10 1.219
C13: C1 1.511, H2 1.086, C7 1.488, N18 1.436
N15: C10 1.368, H14 1.004, H16 1.002
N18: H5 1.011, C13 1.436, H19 1.011

Double bonds: C3=C8, C10=O12

C3=C8 Z: C10 and C1 on the same side

SMILES: NC(=O)/C=C\[C@H]1C[C@@H]1N

Atoms in the order of the SMILES: N15, C10, O12, C3, C8, C1, C7, C13, N18